**Geometry of C#C[C@H]1C[C@H](C=O)[C@@H](OC)[C@@](CCO)(CC(=O)OC)[C@H](C(=O)O)O1, C16H22O8 (calculated, isolated molecules, Å, at the energy minimum)**

46
C16H22O8
H -2.22 -1.15 0.09
H 1.82 5.18 -0.45
C 0.15 -1.44 2.86
C 2.61 -3.58 -0.93
C 1.11 4.57 0.10
H 1.52 -1.77 1.29
O -0.56 2.73 0.84
H 0.18 5.12 0.26
O 0.79 -0.19 -3.74
O 0.88 3.42 -0.72
C 2.17 0.85 1.72
H -1.34 -0.50 -4.44
C 0.46 -1.54 1.39
H -3.92 0.58 0.13
H -0.01 -3.60 1.53
H -0.53 -4.12 -0.74
H -0.30 0.48 1.48
H -0.86 -1.04 3.10
C 0.24 -0.14 0.75
O -1.36 -0.76 -3.51
H -2.75 1.83 -0.27
H -1.95 1.70 1.69
H 1.53 1.51 2.31
H 2.46 -0.01 2.33
H -1.39 -2.65 0.99
H -2.45 -0.36 -1.44
C -2.87 0.87 0.23
C -0.00 2.55 -0.22
H 3.65 -3.74 -1.08
H 0.70 1.36 -1.78
C -0.52 0.01 -0.59
O 1.52 0.46 0.53
C 0.06 -1.03 -1.60
H 1.14 -1.10 -1.45
H -1.02 1.69 -1.86
C -0.11 -0.61 -3.06
O -2.62 1.01 1.62
C -0.31 -2.77 0.89
O -0.55 -2.30 -1.51
H 1.51 4.28 1.06
C 1.43 -3.41 -0.76
C -0.01 -3.19 -0.55
O 0.90 -1.77 3.74
C -0.21 1.40 -1.18
H 3.07 1.38 1.42
C -2.04 -0.22 -0.44

Rotational constants (GHz): 0.282, 0.230, 0.184